**Tautomeric equilibria (computed, isolated molecules, 298.15 K, from a machine-learned potential, ±4 kJ/mol)**

| tautomer A | tautomer B | ΔH (A to B) (kJ/mol) | ΔG (A to B) (kJ/mol) | B at equilibrium (%) |
| --- | --- | --- | --- | --- |
| CC(O)=NC(O)(c1nc[nH]n1)C1CCCc2ccccc21 | CC(=O)NC(O)(c1nnc[nH]1)C1CCCc2ccccc21 | -50 | -51 | >99 |
| C=C(O)NC(O)(c1nnc[nH]1)C1CCCc2ccccc21 | CC(=O)NC(O)(c1nnc[nH]1)C1CCCc2ccccc21 | -116 | -120 | >99 |
| CC(=O)NC(O)(c1nc[nH]n1)C1CCCc2ccccc21 | CC(=O)NC(O)(c1nnc[nH]1)C1CCCc2ccccc21 | -5 | -4 | 85 |
| C=C(O)NC(O)(c1nc[nH]n1)C1CCCc2ccccc21 | CC(=O)NC(O)(c1nnc[nH]1)C1CCCc2ccccc21 | -111 | -114 | >99 |